Reaction enthalpies from bond strengths (calculated, isolated molecules, 298.15 K, bond dissociation enthalpies in kcal/mol, ±0.5 kcal/mol)

CC(O)=CC(=O)O + CCl (chloromethane) -> CO (methanol) + CC(Cl)=CC(=O)O: ΔH 18.6 kcal/mol
  broken: O-C in CC(O)=CC(=O)O 119.5, C-Cl in CCl (chloromethane) 83.6
  formed: O-C in CO (methanol) 91.8, C-Cl in CC(Cl)=CC(=O)O 92.7

CC(=O)OC(C)OC(C)=O + F (hydrogen fluoride) -> CC(=O)OC(C)F + CC(=O)O (acetic acid): ΔH 0.7 kcal/mol
  broken: C-O in CC(=O)OC(C)OC(C)=O 91.0, F-H in F (hydrogen fluoride) 136.3
  formed: C-F in CC(=O)OC(C)F 117.3, O-H in CC(=O)O (acetic acid) 109.3

CC(=O)CC(=O)c1cccc(Cl)c1 + O (water) -> CC(=O)CC(=O)c1cc(O)cc(Cl)c1 + [H][H] (hydrogen): ΔH 15.6 kcal/mol
  broken: C-H in CC(=O)CC(=O)c1cccc(Cl)c1 113.2, O-H in O (water) 118.6
  formed: C-O in CC(=O)CC(=O)c1cc(O)cc(Cl)c1 112.1, H-H in [H][H] (hydrogen) 104.1